## Deprotonation enthalpy by substituent, calculated (isolated molecules, 298.15 K, ±0.03 eV)

{"substituent": "trifluoromethyl", "molecule": "O=CCC(=O)c1cccc(C(F)(F)F)c1", "product": "O=C[CH-]C(=O)c1cccc(C(F)(F)F)c1", "deprotonation_enthalpy_ev": 14.223}
{"substituent": "carboxy", "molecule": "O=CCC(=O)c1cccc(C(=O)O)c1", "product": "O=C[CH-]C(=O)c1cccc(C(=O)O)c1", "deprotonation_enthalpy_ev": 14.291}
{"substituent": "acetamido", "molecule": "CC(=O)Nc1cccc(C(=O)CC=O)c1", "product": "CC(=O)Nc1cccc(C(=O)[CH-]C=O)c1", "deprotonation_enthalpy_ev": 14.360}
{"substituent": "hydroxymethyl", "molecule": "O=CCC(=O)c1cccc(CO)c1", "product": "O=C[CH-]C(=O)c1cccc(CO)c1", "deprotonation_enthalpy_ev": 14.387}
{"substituent": "acetyl", "molecule": "CC(=O)c1cccc(C(=O)CC=O)c1", "product": "CC(=O)c1cccc(C(=O)[CH-]C=O)c1", "deprotonation_enthalpy_ev": 14.400}
{"substituent": "methylthio", "molecule": "CSc1cccc(C(=O)CC=O)c1", "product": "CSc1cccc(C(=O)[CH-]C=O)c1", "deprotonation_enthalpy_ev": 14.415}
{"substituent": "phenyl", "molecule": "O=CCC(=O)c1cccc(-c2ccccc2)c1", "product": "O=C[CH-]C(=O)c1cccc(-c2ccccc2)c1", "deprotonation_enthalpy_ev": 14.443}
{"substituent": "methoxy", "molecule": "COc1cccc(C(=O)CC=O)c1", "product": "COc1cccc(C(=O)[CH-]C=O)c1", "deprotonation_enthalpy_ev": 14.468}
{"substituent": "benzyl", "molecule": "O=CCC(=O)c1cccc(Cc2ccccc2)c1", "product": "O=C[CH-]C(=O)c1cccc(Cc2ccccc2)c1", "deprotonation_enthalpy_ev": 14.475}
{"substituent": "H", "molecule": "O=CCC(=O)c1ccccc1", "product": "O=C[CH-]C(=O)c1ccccc1", "deprotonation_enthalpy_ev": 14.486}
{"substituent": "cyclopropyl", "molecule": "O=CCC(=O)c1cccc(C2CC2)c1", "product": "O=C[CH-]C(=O)c1cccc(C2CC2)c1", "deprotonation_enthalpy_ev": 14.488}
{"substituent": "amino", "molecule": "Nc1cccc(C(=O)CC=O)c1", "product": "Nc1cccc(C(=O)[CH-]C=O)c1", "deprotonation_enthalpy_ev": 14.553}